Calculated bond strengths (isolated molecules, 298.15 K, ±1.8 kJ/mol):

CC(=O)CCC(C)Cl:

bond,radicals formed,bond dissociation enthalpy (kJ/mol)
C-C,C[C]=O + [CH2]CC(C)Cl,356
C-C,[CH2]C(C)=O + [CH2]C(C)Cl,357
C-C,[CH3] + CC(Cl)CC[C]=O,357
C-Cl,C[CH]CCC(C)=O + [Cl],364
C-C,[CH2]CC(C)=O + C[CH]Cl,374
C-C,CC(=O)CC[CH]Cl + [CH3],374
C-H,CC(=O)[CH]CC(C)Cl + [H],389
C-H,[CH2]C(=O)CCC(C)Cl + [H],403
C-H,C[C](Cl)CCC(C)=O + [H],406
C-H,CC(=O)C[CH]C(C)Cl + [H],416
C-H,[CH2]C(Cl)CCC(C)=O + [H],426

CC(C)(C)C(Cl)CO:

bond,radicals formed,bond dissociation enthalpy (kJ/mol)
C-C,[CH3] + C[C](C)C(Cl)CO,352
C-C,CC(C)(C)[CH]Cl + [CH2]O,355
C-C,C[C](C)C + OC[CH]Cl,359
C-Cl,CC(C)(C)[CH]CO + [Cl],363
C-O,[CH2]C(Cl)C(C)(C)C + [OH],394
C-H,CC(C)(C)C(Cl)[CH]O + [H],396
C-H,CC(C)(C)[C](Cl)CO + [H],406
C-H,[CH2]C(C)(C)C(Cl)CO + [H],426
O-H,CC(C)(C)C(Cl)C[O] + [H],446

CC(C)Cl:

bond,radicals formed,bond dissociation enthalpy (kJ/mol)
C-Cl,C[CH]C + [Cl],357
C-C,[CH3] + C[CH]Cl,371
C-H,C[C](C)Cl + [H],403
C-H,[CH2]C(C)Cl + [H],425

CC(Cl)B(O)O:

bond,radicals formed,bond dissociation enthalpy (kJ/mol)
C-Cl,C[CH]B(O)O + [Cl],334
C-C,[CH3] + OB(O)[CH]Cl,343
C-H,C[C](Cl)B(O)O + [H],371
C-B,C[CH]Cl + O[B]O,422
C-H,[CH2]C(Cl)B(O)O + [H],425
O-H,CC(Cl)B([O])O + [H],486
B-O,CC(Cl)[B]O + [OH],625